# Calculated heats of reaction (isolated molecules, 298.15 K, from a machine-learned potential, ±1 kcal/mol)

reaction                                                                                                type                                                            reaction enthalpy (kcal/mol)
O=[N+]([O-])c1cc2c(C3CC3)c[nH]c2cc1-c1ccccc1 + O -> c1ccc(-c2ccc3c(C4CC4)c[nH]c3c2)cc1 + O[N+](=O)[O-]  reverse of the nitration of the aromatic ring with nitric acid  27.5
Clc1c(-c2ccccc2)ccc2c(C3CC3)c[nH]c12 + Cl -> c1ccc(-c2ccc3c(C4CC4)c[nH]c3c2)cc1 + ClCl                  reverse of the chlorination of the aromatic ring                29.1
ClC1CC1c1c[nH]c2cc(-c3ccccc3)ccc12 + Cl -> c1ccc(-c2ccc3c(C4CC4)c[nH]c3c2)cc1 + ClCl                    reverse of the chlorination of a saturated carbon               28.8
ClC1(c2c[nH]c3cc(-c4ccccc4)ccc23)CC1 + Cl -> c1ccc(-c2ccc3c(C4CC4)c[nH]c3c2)cc1 + ClCl                  reverse of the chlorination of a saturated carbon               29.6
O=[N+]([O-])c1cccc(-c2nc3ccc(Br)cc3[nH]2)c1 + O -> Brc1ccc2nc(-c3ccccc3)[nH]c2c1 + O[N+](=O)[O-]        reverse of the nitration of the aromatic ring with nitric acid  30.0
Clc1ccc2nc(-c3ccccc3)[nH]c2c1 + Br -> Brc1ccc2nc(-c3ccccc3)[nH]c2c1 + Cl                                reverse of the exchange of bromine for chlorine                 -1.1
O=[N+]([O-])c1cc(Br)cc2[nH]c(-c3ccccc3)nc12 + O -> Brc1ccc2nc(-c3ccccc3)[nH]c2c1 + O[N+](=O)[O-]        reverse of the nitration of the aromatic ring with nitric acid  24.9
Clc1c(Br)ccc2nc(-c3ccccc3)[nH]c12 + Cl -> Brc1ccc2nc(-c3ccccc3)[nH]c2c1 + ClCl                          reverse of the chlorination of the aromatic ring                28.2
Clc1cc(Br)cc2[nH]c(Br)nc12 + Cl -> Brc1ccc2nc(Br)[nH]c2c1 + ClCl                                        reverse of the chlorination of the aromatic ring                27.3
O=[N+]([O-])c1cc(Br)cc2[nH]c(Br)nc12 + O -> Brc1ccc2nc(Br)[nH]c2c1 + O[N+](=O)[O-]                      reverse of the nitration of the aromatic ring with nitric acid  23.6
Clc1ccc2nc(Br)[nH]c2c1 + Br -> Brc1ccc2nc(Br)[nH]c2c1 + Cl                                              reverse of the exchange of bromine for chlorine                 -1.1
Clc1c(Br)ccc2nc(Br)[nH]c12 + Cl -> Brc1ccc2nc(Br)[nH]c2c1 + ClCl                                        reverse of the chlorination of the aromatic ring                27.7